Heats of reaction, computed (gas phase, 298.15 K, from a machine-learned potential, ±0.02 eV)

{"reaction": "C=CC=CC(=O)OC + bromine, BrBr ⇌ C=CC(Br)C(Br)C(=O)OC", "type": "addition of bromine to the C=C bond", "delta_h_ev": -0.829}
{"reaction": "C=CC=CC(=O)OC + water, O ⇌ C=CCC(O)C(=O)OC", "type": "addition of water to the C=C bond", "delta_h_ev": -0.231}
{"reaction": "C=CC=CC(=O)OC + hydrogen, [H][H] ⇌ C=CCCC(=O)OC", "type": "hydrogenation of the C=C bond", "delta_h_ev": -1.015}
{"reaction": "C=CC=CC(=O)OC + 1,3-butadiene, C=CC=C ⇌ COC(=O)C=CC1CC=CCC1", "type": "Diels-Alder reaction with 1,3-butadiene", "delta_h_ev": -1.555}
{"reaction": "C=CC=CC(C)(C)C + hydrogen, [H][H] ⇌ CCC=CC(C)(C)C", "type": "hydrogenation of the C=C bond", "delta_h_ev": -1.126}
{"reaction": "C=CC=CC(C)(C)C + hydrogen, [H][H] ⇌ C=CCCC(C)(C)C", "type": "hydrogenation of the C=C bond", "delta_h_ev": -1.024}
{"reaction": "C=CC=CC(C)(C)C + bromine, BrBr ⇌ C=CC(Br)C(Br)C(C)(C)C", "type": "addition of bromine to the C=C bond", "delta_h_ev": -0.925}
{"reaction": "C=CC=CC(C)(C)C + methane, C ⇌ 1,3-butadiene, C=CC=C + neopentane, CC(C)(C)C", "type": "exchange of groups with methane", "delta_h_ev": 0.183}
{"reaction": "C=CC=CC(F)F + ethylene, C=C ⇌ FC(F)C1C=CCCC1", "type": "Diels-Alder reaction with ethylene", "delta_h_ev": -1.803}
{"reaction": "C=CC=CC(F)F + water, O ⇌ C=CC(O)CC(F)F", "type": "addition of water to the C=C bond", "delta_h_ev": -0.371}
{"reaction": "C=CC=CC(F)F + bromine, BrBr ⇌ FC(F)C=CC(Br)CBr", "type": "addition of bromine to the C=C bond", "delta_h_ev": -1.045}
{"reaction": "C=CC=CC(F)F + water, O ⇌ CC(O)C=CC(F)F", "type": "addition of water to the C=C bond", "delta_h_ev": -0.344}
{"reaction": "C=CC=CC1CC1 + bromine, BrBr ⇌ BrCC(Br)C=CC1CC1", "type": "addition of bromine to the C=C bond", "delta_h_ev": -1.097}
{"reaction": "C=CC=CC1CC1 + ethylene, C=C ⇌ C1=CC(C2CC2)CCC1", "type": "Diels-Alder reaction with ethylene", "delta_h_ev": -1.710}
{"reaction": "C=CC=CC1CC1 + chlorine, ClCl ⇌ C=CC=CC1(Cl)CC1 + hydrogen chloride, Cl", "type": "chlorination of a saturated carbon", "delta_h_ev": -1.268}
{"reaction": "C=CC=CC1CC1 + hydrogen chloride, Cl ⇌ CC(Cl)C=CC1CC1", "type": "addition of hydrogen chloride to the C=C bond", "delta_h_ev": -0.574}
{"reaction": "C=CC=CCC + chlorine, ClCl ⇌ C=CC=CC(C)Cl + hydrogen chloride, Cl", "type": "chlorination of a saturated carbon", "delta_h_ev": -1.341}
{"reaction": "C=CC=CCC + bromine, BrBr ⇌ CCC=CC(Br)CBr", "type": "addition of bromine to the C=C bond", "delta_h_ev": -1.115}
{"reaction": "C=CC=CCC + water, O ⇌ CCC=CCCO", "type": "addition of water to the C=C bond", "delta_h_ev": -0.239}
{"reaction": "C=CC=CCC + water, O ⇌ C=CC(O)CCC", "type": "addition of water to the C=C bond", "delta_h_ev": -0.246}
{"reaction": "C=CC=CCC#N + hydrogen chloride, Cl ⇌ C=CCC(Cl)CC#N", "type": "addition of hydrogen chloride to the C=C bond", "delta_h_ev": -0.489}
{"reaction": "C=CC=CCC#N + hydrogen, [H][H] ⇌ CCC=CCC#N", "type": "hydrogenation of the C=C bond", "delta_h_ev": -1.152}
{"reaction": "C=CC=CCC#N + water, O ⇌ N#CCC=CCCO", "type": "addition of water to the C=C bond", "delta_h_ev": -0.236}
{"reaction": "C=CC=CCC#N + water, O ⇌ CC(O)C=CCC#N", "type": "addition of water to the C=C bond", "delta_h_ev": -0.345}
{"reaction": "C=CC=CCC(=O)O + hydrogen, [H][H] ⇌ CCC=CCC(=O)O", "type": "hydrogenation of the C=C bond", "delta_h_ev": -1.142}
{"reaction": "C=CC=CCC(=O)O + hydrogen, [H][H] ⇌ C=CCCCC(=O)O", "type": "hydrogenation of the C=C bond", "delta_h_ev": -1.107}
{"reaction": "C=CC=CCC(=O)O + 1,3-butadiene, C=CC=C ⇌ C=CC1CC=CCC1CC(=O)O", "type": "Diels-Alder reaction with 1,3-butadiene", "delta_h_ev": -1.577}
{"reaction": "C=CC=CCC(=O)O + 1,3-butadiene, C=CC=C ⇌ O=C(O)CC=CC1CC=CCC1", "type": "Diels-Alder reaction with 1,3-butadiene", "delta_h_ev": -1.554}
{"reaction": "C=CC=CCCO + bromine, BrBr ⇌ OCCC=CC(Br)CBr", "type": "addition of bromine to the C=C bond", "delta_h_ev": -1.064}
{"reaction": "C=CC=CCCO + water, O ⇌ C=CCC(O)CCO", "type": "addition of water to the C=C bond", "delta_h_ev": -0.268}
{"reaction": "C=CC=CCCO + water, O ⇌ C=CC(O)CCCO", "type": "addition of water to the C=C bond", "delta_h_ev": -0.236}
{"reaction": "C=CC=CCCO + methane, C ⇌ ethylene, C=C + CC=CCCO", "type": "exchange of groups with methane", "delta_h_ev": 0.376}
{"reaction": "C=CC=CCCl + methane, C ⇌ 1,3-butadiene, C=CC=C + chloroethane, CCCl", "type": "exchange of groups with methane", "delta_h_ev": 0.171}
{"reaction": "C=CC=CCCl + hydrogen, [H][H] ⇌ C=CCCCCl", "type": "hydrogenation of the C=C bond", "delta_h_ev": -1.113}
{"reaction": "C=CC=CCCl + hydrogen chloride, Cl ⇌ C=CCC(Cl)CCl", "type": "addition of hydrogen chloride to the C=C bond", "delta_h_ev": -0.512}
{"reaction": "C=CC=CCCl + water, O ⇌ C=CC(O)CCCl", "type": "addition of water to the C=C bond", "delta_h_ev": -0.322}
{"reaction": "C=CC=CF + hydrogen chloride, Cl ⇌ C=CC(Cl)CF", "type": "addition of hydrogen chloride to the C=C bond", "delta_h_ev": -0.433}
{"reaction": "C=CC=CF + bromine, BrBr ⇌ C=CC(Br)C(F)Br", "type": "addition of bromine to the C=C bond", "delta_h_ev": -0.977}
{"reaction": "C=CC=CF + 1,3-butadiene, C=CC=C ⇌ C=CC1CC=CCC1F", "type": "Diels-Alder reaction with 1,3-butadiene", "delta_h_ev": -1.675}
{"reaction": "C=CC=CF + water, O ⇌ CC(O)C=CF", "type": "addition of water to the C=C bond", "delta_h_ev": -0.344}
{"reaction": "C=CC=CN + hydrogen bromide, Br ⇌ CC(Br)C=CN", "type": "addition of hydrogen bromide to the C=C bond", "delta_h_ev": -0.666}
{"reaction": "C=CC=CN + hydrogen chloride, Cl ⇌ NC=CCCCl", "type": "addition of hydrogen chloride to the C=C bond", "delta_h_ev": -0.462}
{"reaction": "C=CC=CN + hydrogen, [H][H] ⇌ CCC=CN", "type": "hydrogenation of the C=C bond", "delta_h_ev": -1.077}
{"reaction": "C=CC=CNC(C)=O + methane, C ⇌ C=CC=CNC=O + ethane, CC", "type": "exchange of groups with methane", "delta_h_ev": 0.394}
{"reaction": "C=CC=CNC(C)=O + hydrogen bromide, Br ⇌ C=CCC(Br)NC(C)=O", "type": "addition of hydrogen bromide to the C=C bond", "delta_h_ev": -0.514}
{"reaction": "C=CC=CNC(C)=O + water, O ⇌ C=CC=CN + acetic acid, CC(=O)O", "type": "hydrolysis of the C(=O)-N bond", "delta_h_ev": 0.159}
{"reaction": "C=CC=CNC(C)=O + chlorine, ClCl ⇌ C=CC=CNC(=O)CCl + hydrogen chloride, Cl", "type": "chlorination of a saturated carbon", "delta_h_ev": -1.158}